# Calculated geometry of C1CC[C@H]2OCS[C@H]2C[C@H](N[C@@H]2NCCO2)C1, C12H22N2O2S (isolated molecules, Å, at the energy minimum)

39
C1CC[C@H]2OCS[C@H]2C[C@H](N[C@@H]2NCCO2)C1
H -3.1523 -0.2384 -3.0609
H -2.1512 -3.2877 -0.3999
H 0.1996 -2.1518 -0.8724
C 1.8303 0.3751 1.6777
O 1.0815 0.5975 2.8744
H 1.7829 1.3017 1.0900
H 1.8106 -0.8833 0.1259
H -1.7190 0.5576 0.0633
H 0.5372 -0.1968 -1.6632
C -0.4666 -2.0464 -0.0091
N 3.2028 0.1316 2.0446
C 3.3593 0.9437 3.2512
H -0.3971 2.5980 -3.9690
C -1.9142 -2.2256 -0.4762
H -0.2867 1.3881 0.5694
H -3.1355 -2.3485 -2.2135
H 4.1920 0.5919 3.8538
H 3.5475 1.9772 2.9625
N 1.2980 -0.7728 0.9942
C -0.1711 0.6022 -1.4427
O -1.7855 1.8735 -2.6312
C -0.6309 0.5178 0.0140
C -0.1444 -0.7485 0.7266
H -0.9734 3.7293 -2.7056
H 1.9799 -0.0477 4.6163
H 3.2516 -0.8504 2.3001
H -1.4426 -2.1667 -2.5814
H -0.6347 -0.7756 1.7004
C -1.3011 0.5443 -2.4855
C -2.2357 -1.8071 -1.9179
S 0.6851 2.1639 -1.8452
H -0.8548 0.2253 -3.4380
H -2.5977 -1.7188 0.2116
H 1.7058 1.7039 4.4926
C -0.7005 2.7017 -2.9250
H -0.1962 -2.8572 0.6677
H -3.0676 0.1120 -1.3577
C -2.5076 -0.3250 -2.1852
C 2.0024 0.8120 3.9432

Rotational constants (GHz): 0.657, 0.268, 0.209